Geometry of O=C(/C=C\C(F)F)C[N+](=O)[O-], C5H5F2NO3, calculated (gas phase, Å, at the energy minimum):

Rotational constants (GHz): 2.421, 0.509, 0.475

16
C5H5F2NO3
C -0.56 -0.57 0.32
F 0.14 2.41 2.37
F 2.23 2.29 1.74
O -0.64 -0.68 1.52
N -0.33 -1.78 -1.84
C 0.60 1.63 0.23
H 1.11 0.69 2.14
H -0.86 -2.65 -0.02
O 0.84 -2.13 -1.79
O -0.93 -1.43 -2.85
C 1.02 1.66 1.67
H 0.92 2.49 -0.34
H -0.30 0.74 -1.43
C -0.08 0.65 -0.37
H -2.11 -1.60 -0.77
C -1.05 -1.72 -0.55